## Computed conformers (isolated molecules, atoms numbered as in the SMILES, hydrogens last, ±0.4 kJ/mol)

### C#CCN(C)C(=O)COC(F)(F)F

{"conformer": "1", "shape": "C2-C3-N4-C5 -67°; C3-N4-C6-O7 -5°; N4-C6-C8-O9 -57°; C6-C8-O9-C10 174°; C8-O9-C10-F11 179°", "delta_e_kj_per_mol": 0.0}
{"conformer": "2", "shape": "C2-C3-N4-C5 -75°; C3-N4-C6-O7 -159°; N4-C6-C8-O9 49°; C6-C8-O9-C10 80°; C8-O9-C10-F11 -57°", "delta_e_kj_per_mol": 0.4}
{"conformer": "3", "shape": "C2-C3-N4-C5 76°; C3-N4-C6-O7 163°; N4-C6-C8-O9 -59°; C6-C8-O9-C10 180°; C8-O9-C10-F11 -62°", "delta_e_kj_per_mol": 0.5}
{"conformer": "4", "shape": "C2-C3-N4-C5 -60°; C3-N4-C6-O7 7°; N4-C6-C8-O9 60°; C6-C8-O9-C10 -173°; C8-O9-C10-F11 -58°", "delta_e_kj_per_mol": 0.7}
{"conformer": "5", "shape": "C2-C3-N4-C5 63°; C3-N4-C6-O7 -9°; N4-C6-C8-O9 -50°; C6-C8-O9-C10 -78°; C8-O9-C10-F11 60°", "delta_e_kj_per_mol": 1.0}

### CC(C)(C)[C@H]1CSC[C@H]1OC#COC(=O)c1ccncc1

{"conformer": "1", "shape": "C1-C2-C5-C6 -168°; C8-C9-O10-C11 -63°; C12-O13-C14-O15 -2°; O13-C14-C16-C17 -1°", "delta_e_kj_per_mol": 0.0}
{"conformer": "2", "shape": "C1-C2-C5-C6 67°; C8-C9-O10-C11 -123°; C12-O13-C14-O15 2°; O13-C14-C16-C17 -179°", "delta_e_kj_per_mol": 4.2}
{"conformer": "3", "shape": "C1-C2-C5-C6 -169°; C8-C9-O10-C11 37°; C12-O13-C14-O15 0°; O13-C14-C16-C17 1°", "delta_e_kj_per_mol": 7.0}

### CCO[C@]1(C(=O)Oc2ccc[nH]2)[C@@H](NO)[C@H]1[Si](C)(C)C

{"conformer": "1", "shape": "C1-C2-O3-C4 174°; C2-O3-C4-C5 66°; O3-C4-C5-O6 -113°; C4-C5-O7-C8 180°; C5-O7-C8-C9 -179°; hydrogen bond N12-H···O6 2.05 Å; hydrogen bond O15-H···O6 2.06 Å", "delta_e_kj_per_mol": 0.0}
{"conformer": "2", "shape": "C1-C2-O3-C4 -180°; C2-O3-C4-C5 -76°; O3-C4-C5-O6 1°; C4-C5-O7-C8 178°; C5-O7-C8-C9 -163°; hydrogen bond N12-H···O6 2.06 Å", "delta_e_kj_per_mol": 4.1}
{"conformer": "3", "shape": "C1-C2-O3-C4 174°; C2-O3-C4-C5 65°; O3-C4-C5-O6 -116°; C4-C5-O7-C8 -178°; C5-O7-C8-C9 -5°; hydrogen bond O15-H···O6 2.05 Å", "delta_e_kj_per_mol": 4.7}
{"conformer": "4", "shape": "C1-C2-O3-C4 -175°; C2-O3-C4-C5 -71°; O3-C4-C5-O6 115°; C4-C5-O7-C8 179°; C5-O7-C8-C9 -178°; hydrogen bond N12-H···O6 2.04 Å", "delta_e_kj_per_mol": 7.8}
{"conformer": "5", "shape": "C1-C2-O3-C4 174°; C2-O3-C4-C5 64°; O3-C4-C5-O6 -105°; C4-C5-O7-C8 -178°; C5-O7-C8-C9 -5°", "delta_e_kj_per_mol": 19.2}

### CCO[C@]1(C(=O)Oc2ccc[nH]2)[C@@H](NO)[C@@H]1[Si](C)(C)C

{"conformer": "1", "shape": "C1-C2-O3-C4 172°; C2-O3-C4-C5 72°; O3-C4-C5-O6 -85°; C4-C5-O7-C8 -176°; C5-O7-C8-C9 179°; hydrogen bond N12-H···O6 2.05 Å; hydrogen bond O15-H···O6 2.13 Å", "delta_e_kj_per_mol": 0.0}
{"conformer": "2", "shape": "C1-C2-O3-C4 177°; C2-O3-C4-C5 77°; O3-C4-C5-O6 -15°; C4-C5-O7-C8 171°; C5-O7-C8-C9 -162°; hydrogen bond N12-H···O6 2.07 Å", "delta_e_kj_per_mol": 0.5}
{"conformer": "3", "shape": "C1-C2-O3-C4 172°; C2-O3-C4-C5 82°; O3-C4-C5-O6 111°; C4-C5-O7-C8 178°; C5-O7-C8-C9 -177°; hydrogen bond N12-H···O6 2.04 Å", "delta_e_kj_per_mol": 2.4}
{"conformer": "4", "shape": "C1-C2-O3-C4 69°; C2-O3-C4-C5 71°; O3-C4-C5-O6 -174°; C4-C5-O7-C8 179°; C5-O7-C8-C9 178°; hydrogen bond N12-H···O6 2.04 Å; hydrogen bond N14-H···O6 2.08 Å", "delta_e_kj_per_mol": 3.9}

### CC#C[C@H]1CC[C@H](C#N)C1

{"conformer": "1", "shape": "differs in other angles", "delta_e_kj_per_mol": 0.0}
{"conformer": "2", "shape": "differs in other angles", "delta_e_kj_per_mol": 2.9}

### CC#C[C@H]1CC[C@@H](C#N)C1

{"conformer": "1", "shape": "differs in other angles", "delta_e_kj_per_mol": 0.0}
{"conformer": "2", "shape": "differs in other angles", "delta_e_kj_per_mol": 0.4}